# Computed conformers (gas phase, atoms numbered as in the SMILES, hydrogens last, ±0.004 eV)

## C=C[C@@H]1CCC[C@@H](CO)N1

conformer: shape | energy above the lowest (eV)
1: C1-C2-C3-C4 -15°; C6-C7-C8-O9 -179°; C7-C8-O9-H24 -38°; C2 on C3 axial; C8 on C7 equatorial; hydrogen bond O9-H···N10 2.22 Å | 0.000
2: C1-C2-C3-C4 140°; C6-C7-C8-O9 -179°; C7-C8-O9-H24 -39°; C2 on C3 axial; C8 on C7 equatorial; hydrogen bond O9-H···N10 2.21 Å | 0.001
3: C1-C2-C3-C4 -115°; C6-C7-C8-O9 -179°; C7-C8-O9-H24 -37°; C2 on C3 axial; C8 on C7 equatorial; hydrogen bond O9-H···N10 2.21 Å | 0.056
4: C1-C2-C3-C4 142°; C6-C7-C8-O9 63°; C7-C8-O9-H24 170°; C2 on C3 axial; C8 on C7 equatorial | 0.070
5: C1-C2-C3-C4 -13°; C6-C7-C8-O9 65°; C7-C8-O9-H24 -75°; C2 on C3 axial; C8 on C7 equatorial | 0.094

## C=C[C@@H]1CCC[C@H](CO)N1

1: C1-C2-C3-C4 -119°; C6-C7-C8-O9 -63°; C7-C8-O9-H24 -39°; C2 on C3 equatorial; C8 on C7 equatorial; hydrogen bond O9-H···N10 2.24 Å | 0.000
2: C1-C2-C3-C4 113°; C6-C7-C8-O9 -63°; C7-C8-O9-H24 -37°; C2 on C3 equatorial; C8 on C7 equatorial; hydrogen bond O9-H···N10 2.24 Å | 0.019
3: C1-C2-C3-C4 -117°; C6-C7-C8-O9 177°; C7-C8-O9-H24 170°; C2 on C3 equatorial; C8 on C7 equatorial | 0.032
4: C1-C2-C3-C4 113°; C6-C7-C8-O9 177°; C7-C8-O9-H24 171°; C2 on C3 equatorial; C8 on C7 equatorial | 0.045
5: C1-C2-C3-C4 -118°; C6-C7-C8-O9 -177°; C7-C8-O9-H24 90°; C2 on C3 equatorial; C8 on C7 equatorial | 0.051

## COC(=O)[C@@H]1CC[C@@]1(/C=N/O)C(C)C

1: C1-O2-C3-O4 1°; O2-C3-C5-C6 -160°; C7-C8-C9-N10 18°; C9-N10-O11-H24 178°; C7-C8-C12-C13 169° | 0.000
2: C1-O2-C3-O4 3°; O2-C3-C5-C6 -176°; C7-C8-C9-N10 8°; C9-N10-O11-H24 179°; C7-C8-C12-C13 -70° | 0.018
3: C1-O2-C3-O4 1°; O2-C3-C5-C6 171°; C7-C8-C9-N10 8°; C9-N10-O11-H24 179°; C7-C8-C12-C13 -61° | 0.028
4: C1-O2-C3-O4 0°; O2-C3-C5-C6 -29°; C7-C8-C9-N10 6°; C9-N10-O11-H24 -180°; C7-C8-C12-C13 -61° | 0.042
5: C1-O2-C3-O4 -4°; O2-C3-C5-C6 -12°; C7-C8-C9-N10 -98°; C9-N10-O11-H24 178°; C7-C8-C12-C13 174° | 0.045

## COC(=O)[C@@H]1CC[C@]1(/C=N\O)C(C)C

1: C1-O2-C3-O4 2°; O2-C3-C5-C6 -159°; C7-C8-C9-N10 -40°; C9-N10-O11-H24 179°; C7-C8-C12-C13 -174° | 0.000
2: C1-O2-C3-O4 2°; O2-C3-C5-C6 -157°; C7-C8-C9-N10 144°; C9-N10-O11-H24 -179°; C7-C8-C12-C13 -174° | 0.028
3: C1-O2-C3-O4 0°; O2-C3-C5-C6 168°; C7-C8-C9-N10 -37°; C9-N10-O11-H24 179°; C7-C8-C12-C13 -48° | 0.045
4: C1-O2-C3-O4 2°; O2-C3-C5-C6 -154°; C7-C8-C9-N10 -45°; C9-N10-O11-H24 179°; C7-C8-C12-C13 -172° | 0.048
5: C1-O2-C3-O4 -1°; O2-C3-C5-C6 25°; C7-C8-C9-N10 144°; C9-N10-O11-H24 -179°; C7-C8-C12-C13 -173° | 0.080

## C=Cc1cnc(C)c(CN[C@@H]2COC[C@@H]3[C@H]2C[C@@H]3C(C)C)c1

1: C1-C2-C3-C4 -177°; C6-C8-C9-N10 -75°; C8-C9-N10-C11 177°; C9-N10-C11-C12 -176°; C17-C18-C19-C20 65° | 0.000
2: C1-C2-C3-C4 -174°; C6-C8-C9-N10 -75°; C8-C9-N10-C11 -179°; C9-N10-C11-C12 60°; C17-C18-C19-C20 65° | 0.041
3: C1-C2-C3-C4 17°; C6-C8-C9-N10 -143°; C8-C9-N10-C11 79°; C9-N10-C11-C12 45°; C17-C18-C19-C20 66° | 0.042
4: C1-C2-C3-C4 -180°; C6-C8-C9-N10 75°; C8-C9-N10-C11 176°; C9-N10-C11-C12 68°; C17-C18-C19-C20 65° | 0.046
5: C1-C2-C3-C4 -170°; C6-C8-C9-N10 69°; C8-C9-N10-C11 68°; C9-N10-C11-C12 -178°; C17-C18-C19-C20 -176° | 0.107

## CC(=O)N[C@@H]1CCC[C@@H](C(F)(F)F)C1

1: C1-C2-N4-C5 178°; C2-N4-C5-C6 -81°; C8-C9-C10-F11 64°; N4 on C5 equatorial; C10 on C9 axial | 0.000
2: C1-C2-N4-C5 13°; C2-N4-C5-C6 -153°; C8-C9-C10-F11 -176°; N4 on C5 equatorial; C10 on C9 axial | 0.076
3: C1-C2-N4-C5 2°; C2-N4-C5-C6 -76°; C8-C9-C10-F11 -57°; N4 on C5 axial; C10 on C9 equatorial | 0.088
4: C1-C2-N4-C5 177°; C2-N4-C5-C6 72°; C8-C9-C10-F11 -59°; N4 on C5 axial; C10 on C9 equatorial | 0.108
5: C1-C2-N4-C5 -180°; C2-N4-C5-C6 -161°; C8-C9-C10-F11 -54° | 0.135